**Tautomeric equilibria, calculated (isolated molecules, 298.15 K, ±0.4 kcal/mol)**

tautomer A: tautomer B | ΔH (A to B) (kcal/mol) | ΔG (A to B) (kcal/mol) | B at equilibrium (%)
CCc1nc(N)co1: CC=C1N=C(N)CO1 | 8.3 | 8.3 | <1
CCc1nc(N)co1: CC=C1NC(=N)CO1 | 13.3 | 12.8 | <1
CCc1nc(N)co1: CC=C1NC(N)=CO1 | 26.3 | 26.1 | <1
CCc1nc(N)co1: CCC1=NC(=N)CO1 | 1.9 | 2.0 | 3